# Effects of one substituent (computed, isolated molecules, 298.15 K, ±2 kJ/mol)

## Bond dissociation enthalpy

substituent,molecule,product,bond dissociation enthalpy (kJ/mol)
hydroxymethyl,NCc1cccc(NCCO)c1,NCc1cccc([N]CCO)c1 + [H],363
carbamoyl,NCc1cccc(NCC(N)=O)c1,NCc1cccc([N]CC(N)=O)c1 + [H],365
ethyl,CCCNc1cccc(CN)c1,CCC[N]c1cccc(CN)c1 + [H],369
cyclopropyl,NCc1cccc(NCC2CC2)c1,NCc1cccc([N]CC2CC2)c1 + [H],370
aminomethyl,NCCNc1cccc(CN)c1,NCC[N]c1cccc(CN)c1 + [H],372
vinyl,C=CCNc1cccc(CN)c1,C=CC[N]c1cccc(CN)c1 + [H],373
phenyl,NCc1cccc(NCc2ccccc2)c1,NCc1cccc([N]Cc2ccccc2)c1 + [H],374
hydroxy,NCc1cccc(NCO)c1,NCc1cccc([N]CO)c1 + [H],376
mercapto,NCc1cccc(NCS)c1,NCc1cccc([N]CS)c1 + [H],377
carboxy,NCc1cccc(NCC(=O)O)c1,NCc1cccc([N]CC(=O)O)c1 + [H],382
chloro,NCc1cccc(NCCl)c1,NCc1cccc([N]CCl)c1 + [H],386
nitro,NCc1cccc(NC[N+](=O)[O-])c1,NCc1cccc([N]C[N+](=O)[O-])c1 + [H],388

## Proton affinity

substituent,molecule,product,proton affinity (kJ/mol)
fluoro,O=C(CF)C(O)Oc1ccccc1,OC(Oc1ccccc1)C(=[OH+])CF,786
cyanomethyl,N#CCCC(=O)C(O)Oc1ccccc1,N#CCCC(=[OH+])C(O)Oc1ccccc1,801
hydroxy,O=C(CO)C(O)Oc1ccccc1,OCC(=[OH+])C(O)Oc1ccccc1,812
carboxy,O=C(O)CC(=O)C(O)Oc1ccccc1,O=C(O)CC(=[OH+])C(O)Oc1ccccc1,815
H,CC(=O)C(O)Oc1ccccc1,CC(=[OH+])C(O)Oc1ccccc1,822
2-furyl,O=C(Cc1ccco1)C(O)Oc1ccccc1,OC(Oc1ccccc1)C(=[OH+])Cc1ccco1,823
vinyl,C=CCC(=O)C(O)Oc1ccccc1,C=CCC(=[OH+])C(O)Oc1ccccc1,826